Bond dissociation enthalpies (computed, gas phase, 298.15 K, some bonds left out, machine-learned potential, ±1.8 kJ/mol):

N#CCNC(=S)NO

bond: radicals formed | bond dissociation enthalpy (kJ/mol)
- N-O: N#CCNC([NH])=S + [OH] | 238
- C-N: [CH2]C#N + [NH]C(=S)NO | 300
- O-H: N#CCNC(=S)N[O] + [H] | 311
- C-N: N#CCN[C]=S + [NH]O | 314
- N-H: N#CCNC(=S)[N]O + [H] | 335
- C-H: N#C[CH]NC(=S)NO + [H] | 356
- C-N: N#CC[NH] + ON[C]=S | 381
- N-H: N#CC[N]C(=S)NO + [H] | 402
- C-C: [C]#N + [CH2]NC(=S)NO | 458

N#CNC(N)=S

- C-N: N#C[NH] + N[C]=S | 338
- N-H: N#C[N]C(N)=S + [H] | 388
- N-H: N#CNC([NH])=S + [H] | 415
- C-N: N#CN[C]=S + [NH2] | 418
- C-N: [C]#N + [NH]C(N)=S | 439

NC(=S)NBr

- Br-N: [NH]C(N)=S + [Br] | 176
- C-N: N[C]=S + [NH]Br | 337
- N-H: NC(=S)[N]Br + [H] | 371
- N-H: [NH]C(=S)NBr + [H] | 418

NC(=S)NC(=O)O

- C-N: [NH]C(N)=S + O=[C]O | 396
- N-H: NC(=S)[N]C(=O)O + [H] | 405
- N-H: [NH]C(=S)NC(=O)O + [H] | 417
- C-N: [NH2] + O=C(O)N[C]=S | 424
- C-N: N[C]=S + [NH]C(=O)O | 425
- O-H: NC(=S)NC([O])=O + [H] | 425
- C-O: NC(=S)N[C]=O + [OH] | 464

NC(=S)NC(F)(F)F

- C-N: [NH]C(N)=S + F[C](F)F | 374
- C-N: N[C]=S + [NH]C(F)(F)F | 385
- N-H: NC(=S)[N]C(F)(F)F + [H] | 398
- C-N: [NH2] + FC(F)(F)N[C]=S | 399
- N-H: [NH]C(=S)NC(F)(F)F + [H] | 410
- C-F: NC(=S)N[C](F)F + [F] | 518

NC(=S)NC1CC1

- C-N: N[C]=S + [NH]C1CC1 | 367
- C-N: [NH]C(N)=S + [CH]1CC1 | 379
- C-N: [NH2] + S=[C]NC1CC1 | 394
- N-H: NC(=S)[N]C1CC1 + [H] | 395
- N-H: [NH]C(=S)NC1CC1 + [H] | 409
- C-H: NC(=S)N[C]1CC1 + [H] | 419
- C-H: NC(=S)NC1[CH]C1 + [H] | 459

NC(=S)NC1CCC1

- C-N: [NH]C(N)=S + [CH]1CCC1 | 346
- C-N: N[C]=S + [NH]C1CCC1 | 381
- C-N: [NH2] + S=[C]NC1CCC1 | 385
- C-H: NC(=S)N[C]1CCC1 + [H] | 388
- N-H: NC(=S)[N]C1CCC1 + [H] | 402
- N-H: [NH]C(=S)NC1CCC1 + [H] | 405
- C-H: NC(=S)NC1C[CH]C1 + [H] | 420
- C-H: NC(=S)NC1[CH]CC1 + [H] | 423

NC(=S)NC1CO1

- C-N: N[C]=S + [NH]C1CO1 | 370
- C-N: [NH]C(N)=S + [CH]1CO1 | 370
- C-N: [NH2] + S=[C]NC1CO1 | 394
- N-H: NC(=S)[N]C1CO1 + [H] | 404
- N-H: [NH]C(=S)NC1CO1 + [H] | 410
- C-H: NC(=S)N[C]1CO1 + [H] | 421
- C-H: NC(=S)NC1[CH]O1 + [H] | 432